## Isomers of C8H14F2Si, computed (isolated molecules, 298.15 K, from a machine-learned potential, ±0.2 kcal/mol)

isomer: enthalpy above the lowest of these (kcal/mol)
- C=C(/C=C/C(F)F)[Si](C)(C)C: 0.0
- C=C(/C=C\C(F)F)[Si](C)(C)C: 2.4